Conformers (computed, gas phase, atoms numbered as in the SMILES, hydrogens last, machine-learned potential, ±0.4 kJ/mol)

CCO[C@@H]1C[C@H]2[C@@H](OC(=O)c3cncnn3)CCCS[C@@H]2C1:

conformer: shape | relative energy (kJ/mol)
- 1: C1-C2-O3-C4 -178°; C2-O3-C4-C5 -79°; C6-C7-O8-C9 -149°; C7-O8-C9-O10 0°; O8-C9-C11-C12 179° | 0.00
- 2: C1-C2-O3-C4 178°; C2-O3-C4-C5 -173°; C6-C7-O8-C9 -155°; C7-O8-C9-O10 3°; O8-C9-C11-C12 16° | 9.19
- 3: C1-C2-O3-C4 -81°; C2-O3-C4-C5 -82°; C6-C7-O8-C9 -150°; C7-O8-C9-O10 -2°; O8-C9-C11-C12 170° | 10.37
- 4: C1-C2-O3-C4 69°; C2-O3-C4-C5 -97°; C6-C7-O8-C9 -153°; C7-O8-C9-O10 -1°; O8-C9-C11-C12 -179° | 11.81
- 5: C1-C2-O3-C4 -70°; C2-O3-C4-C5 -150°; C6-C7-O8-C9 -154°; C7-O8-C9-O10 -2°; O8-C9-C11-C12 171° | 13.72

COc1nnn(/C=N\O)n1:

- 1: C1-O2-C3-N4 0°; N5-N6-C7-N8 180°; C7-N8-O9-H15 0°; hydrogen bond O9-H···N10 1.83 Å | 0.00
- 2: C1-O2-C3-N4 -180°; N5-N6-C7-N8 -180°; C7-N8-O9-H15 0°; hydrogen bond O9-H···N10 1.84 Å | 2.03
- 3: C1-O2-C3-N4 0°; N5-N6-C7-N8 0°; C7-N8-O9-H15 0°; hydrogen bond O9-H···N5 1.82 Å | 2.29
- 4: C1-O2-C3-N4 -179°; N5-N6-C7-N8 0°; C7-N8-O9-H15 0°; hydrogen bond O9-H···N5 1.83 Å | 2.37
- 5: C1-O2-C3-N4 180°; N5-N6-C7-N8 180°; C7-N8-O9-H15 180° | 5.82

N#Cc1ccc(C[C@@H](N=O)C(F)F)cc1:

- 1: C5-C6-C7-C8 81°; C6-C7-C8-N9 71°; C7-C8-N9-O10 -107°; C7-C8-C11-F12 62° | 0.00
- 2: C5-C6-C7-C8 84°; C6-C7-C8-N9 -71°; C7-C8-N9-O10 115°; C7-C8-C11-F12 53° | 1.30
- 3: C5-C6-C7-C8 84°; C6-C7-C8-N9 -65°; C7-C8-N9-O10 -99°; C7-C8-C11-F12 57° | 1.99
- 4: C5-C6-C7-C8 91°; C6-C7-C8-N9 68°; C7-C8-N9-O10 -158°; C7-C8-C11-F12 65° | 2.86
- 5: C5-C6-C7-C8 -79°; C6-C7-C8-N9 -179°; C7-C8-N9-O10 -97°; C7-C8-C11-F12 -172° | 3.80

NCC/N=C/CBr:

- 1: H8-N1-C2-C3 -68°; N1-C2-C3-N4 65°; C2-C3-N4-C5 -111°; N4-C5-C6-Br7 -113° | 0.00
- 2: H8-N1-C2-C3 65°; N1-C2-C3-N4 60°; C2-C3-N4-C5 125°; N4-C5-C6-Br7 119° | 3.84
- 3: H8-N1-C2-C3 66°; N1-C2-C3-N4 62°; C2-C3-N4-C5 127°; N4-C5-C6-Br7 -119° | 3.94
- 4: H8-N1-C2-C3 163°; N1-C2-C3-N4 -71°; C2-C3-N4-C5 102°; N4-C5-C6-Br7 -122° | 5.92